**Proton affinities, calculated (gas phase, 298.15 K, ±2 kJ/mol)**

c1ccc2c(c1)NCN2:

ion formed,atom,proton affinity (kJ/mol)
c1ccc2c(c1)NC[NH2+]2,N,910

NC=CCOO:

ion formed,atom,proton affinity (kJ/mol)
[NH3+]C=CCOO,N,901

CN(C)C1CCCN1:

ion formed,atom,proton affinity (kJ/mol)
C[NH+](C)C1CCCN1,N,988
CN(C)C1CCC[NH2+]1,N,965

CS(=O)C(=S)C[N+](=O)[O-]:

ion formed,atom,proton affinity (kJ/mol)
CS(=[OH+])C(=S)C[N+](=O)[O-],O,851